Computed geometry (gas phase, Å, at the energy minimum)

C=C[C@H]1C[C@@H](N)CCC1=O, C8H13NO:

23
C8H13NO
C 0.412 0.835 -3.345
C 0.860 0.853 -2.091
C 0.020 0.512 -0.903
C 0.446 -0.822 -0.264
C -0.393 -1.166 0.959
N 0.094 -2.416 1.534
C -0.283 -0.059 1.996
C -0.721 1.286 1.416
C 0.069 1.596 0.165
O 0.720 2.609 0.040
H 1.060 1.067 -4.177
H -0.619 0.593 -3.570
H 1.891 1.114 -1.888
H -1.027 0.418 -1.213
H 0.366 -1.611 -1.014
H 1.495 -0.769 0.039
H -1.445 -1.229 0.641
H 0.011 -3.170 0.864
H -0.463 -2.675 2.338
H 0.757 -0.004 2.328
H -0.888 -0.302 2.872
H -1.780 1.238 1.146
H -0.582 2.100 2.124

Rotational constants (GHz): 1.967, 1.013, 0.726

C=C[C@H]1C[C@@H](OC)CCC1=O, C9H14O2:

25
C9H14O2
C -1.878 2.993 -0.556
C -0.940 2.177 -1.032
C -0.147 1.238 -0.182
C -0.534 -0.231 -0.434
C 0.281 -1.186 0.433
O -0.022 -2.540 0.164
C -1.260 -2.959 0.693
C 1.765 -1.008 0.177
C 2.199 0.439 0.417
C 1.353 1.383 -0.404
O 1.824 2.159 -1.204
H -2.444 3.640 -1.210
H -2.100 3.038 0.502
H -0.723 2.159 -2.093
H -0.335 1.458 0.875
H -0.358 -0.485 -1.483
H -1.601 -0.345 -0.245
H 0.069 -0.973 1.492
H -1.341 -4.025 0.502
H -1.304 -2.784 1.772
H -2.105 -2.452 0.220
H 1.969 -1.293 -0.858
H 2.326 -1.687 0.818
H 3.245 0.595 0.163
H 2.059 0.689 1.473

Rotational constants (GHz): 1.597, 0.774, 0.558

C=C[C@H]1C[C@@H](c2ccccc2)CCC1=O, C14H16O:

31
C14H16O
C -3.297 1.226 2.698
C -2.993 0.885 1.447
C -1.707 1.246 0.777
C -0.801 0.015 0.574
C 0.512 0.371 -0.127
C 1.415 -0.828 -0.269
C 1.020 -1.949 -1.003
C 1.860 -3.048 -1.130
C 3.113 -3.046 -0.525
C 3.518 -1.938 0.207
C 2.673 -0.839 0.332
C 0.227 1.034 -1.477
C -0.658 2.273 -1.309
C -1.926 1.903 -0.578
O -3.026 2.066 -1.057
H -2.621 1.823 3.297
H -4.229 0.926 3.152
H -3.691 0.302 0.859
H -1.159 1.963 1.398
H -0.599 -0.439 1.545
H -1.343 -0.729 -0.018
H 1.034 1.103 0.499
H 0.048 -1.967 -1.479
H 1.537 -3.907 -1.701
H 3.766 -3.902 -0.624
H 4.489 -1.925 0.681
H 2.993 0.022 0.905
H -0.275 0.318 -2.132
H 1.165 1.307 -1.963
H -0.923 2.716 -2.266
H -0.121 3.018 -0.715

Rotational constants (GHz): 1.253, 0.311, 0.284

C=C[C@H]1CCC(=O)[C@@H](Br)C1, C8H11BrO:

21
C8H11BrO
C -0.383 -2.021 -2.411
C 0.314 -1.504 -1.401
C -0.176 -0.409 -0.504
C -0.267 -0.886 0.946
C -0.738 0.233 1.877
C 0.158 1.445 1.750
O 0.737 1.939 2.685
C 0.274 1.938 0.315
Br 1.432 3.476 0.169
C 0.750 0.810 -0.598
H 0.018 -2.814 -3.025
H -1.376 -1.661 -2.649
H 1.308 -1.885 -1.186
H -1.177 -0.113 -0.837
H -0.945 -1.737 1.015
H 0.718 -1.236 1.268
H -1.754 0.527 1.600
H -0.741 -0.078 2.919
H -0.712 2.278 -0.005
H 1.764 0.524 -0.306
H 0.796 1.172 -1.624

Rotational constants (GHz): 1.573, 0.538, 0.419

C=C[C@H]1CCC(=O)[C@H](C(=O)O)C1, C9H12O3:

24
C9H12O3
C -2.881 -0.249 0.087
C -1.845 -0.385 0.914
C -0.562 -1.125 0.644
C -0.343 -1.514 -0.817
C -0.048 -0.300 -1.709
C 1.066 0.531 -1.139
O 2.056 0.815 -1.792
C 0.866 0.949 0.302
C 1.938 1.818 0.962
O 1.800 2.178 2.100
O 3.006 2.146 0.241
C 0.635 -0.318 1.151
H -2.888 -0.672 -0.908
H -3.767 0.285 0.397
H -1.912 0.061 1.902
H -0.595 -2.045 1.236
H -1.203 -2.054 -1.210
H 0.506 -2.199 -0.867
H -0.932 0.339 -1.762
H 0.227 -0.599 -2.718
H -0.061 1.531 0.337
H 2.911 1.748 -0.650
H 0.490 -0.005 2.183
H 1.536 -0.935 1.118

Rotational constants (GHz): 1.507, 0.711, 0.557

C=C[C@H]1CCC(=O)[C@H](C(=O)OC)C1, C10H14O3:

27
C10H14O3
C -0.674 -1.907 3.129
C 0.203 -1.886 2.127
C 0.258 -0.828 1.069
C 1.618 -0.126 1.072
C 1.705 0.950 -0.016
C 1.390 0.346 -1.361
O 2.155 0.369 -2.297
C 0.060 -0.393 -1.427
C -1.116 0.563 -1.355
O -2.167 0.330 -0.817
O -0.847 1.709 -1.996
C -1.928 2.651 -2.015
C -0.020 -1.436 -0.309
H -1.422 -1.132 3.233
H -0.671 -2.699 3.864
H 0.938 -2.682 2.045
H -0.521 -0.090 1.283
H 2.404 -0.869 0.908
H 1.803 0.322 2.049
H 0.968 1.732 0.190
H 2.691 1.407 -0.062
H 0.010 -0.869 -2.408
H -2.229 2.898 -1.001
H -1.542 3.524 -2.528
H -2.778 2.234 -2.548
H 0.717 -2.219 -0.510
H -1.007 -1.896 -0.319

Rotational constants (GHz): 1.132, 0.598, 0.463